Calculated acidities of CC(=N)CO (isolated molecules, 298.15 K, ±0.4 kcal/mol)

ion formed: atom | deprotonation enthalpy (kcal/mol)
CC(=N)C[O-]: O | 366.7